Reaction enthalpies from bond strengths (computed, gas phase, 298.15 K, bond dissociation enthalpies in kJ/mol, from a machine-learned potential, ±2 kJ/mol)

CC(C)(CC(=O)O)C1CC1 + water (O) → CC(C)(O)CC(=O)O + cyclopropane (C1CC1); broken C-C in CC(C)(CC(=O)O)C1CC1 395.2, O-H in water (O) 496.4; formed C-O in CC(C)(O)CC(=O)O 409.5, C-H in cyclopropane (C1CC1) 454.7; ΔH 891.6 - 864.2 = 27.4 kJ/mol